**Bond strengths of CC(=O)Oc1cccc(C(=O)CCN)c1 (calculated, isolated molecules, 298.15 K, ±3 kJ/mol)**

bond,radicals formed,bond dissociation enthalpy (kJ/mol)
C-H,CC(=O)Oc1cc[c]c(C(=O)CCN)c1 + [H] (hydrogen atom),476
C-H,CC(=O)Oc1[c]ccc(C(=O)CCN)c1 + [H] (hydrogen atom),475
C-H,CC(=O)Oc1c[c]cc(C(=O)CCN)c1 + [H] (hydrogen atom),472
C-H,CC(=O)Oc1[c]c(C(=O)CCN)ccc1 + [H] (hydrogen atom),469
N-H,CC(=O)Oc1cccc(C(=O)CC[NH])c1 + [H] (hydrogen atom),420
C-O,CC([O])=O + NCCC(=O)c1c[c]ccc1,417
C-H,[CH2]C(=O)Oc1cccc(C(=O)CCN)c1 + [H] (hydrogen atom),412
C-C,CC(=O)Oc1c[c]ccc1 + NCC[C]=O,412
C-C,[CH3] (methyl radical) + NCCC(=O)c1cccc(O[C]=O)c1,391
C-H,CC(=O)Oc1cccc(C(=O)[CH]CN)c1 + [H] (hydrogen atom),389
C-H,CC(=O)Oc1cccc(C(=O)C[CH]N)c1 + [H] (hydrogen atom),383
C-N,[CH2]CC(=O)c1cccc(OC(C)=O)c1 + [NH2] (amino radical),364
C-C,CC(=O)Oc1cccc([C]=O)c1 + [CH2]CN,360
C-C,[CH2]C(=O)c1cccc(OC(C)=O)c1 + [CH2]N,327
C-O,C[C]=O (acetyl radical) + NCCC(=O)c1cccc([O])c1,320